**Computed electron affinities of radicals (isolated molecules, 298.15 K, ±0.6 kcal/mol)**

radical: anion; electron affinity (kcal/mol)
[NH]c1ccc(C2C(=O)NC2Br)cc1: [NH-]c1ccc(C2C(=O)NC2Br)cc1; 47.4